A distorted molecule, calculated positions (Å), displacements from the relaxed shape (Å), forces (kJ/mol/Å, ±0.9) and work on the way back, half of force times distance (kJ/mol). Atoms in the order of the SMILES, hydrogens last

## CC(=O)C[C@@](O)(C#N)CCF

atom x y z dx dy dz Fx Fy Fz work
C1 0.696 -1.567 2.642 -0.058 0.008 0.055 314.2 98.2 -605.1 25.4
C2 -0.185 -1.118 1.429 0.006 0.029 -0.074 -45.5 -418.1 596.2 28.3
O3 -1.334 -1.501 1.496 0.027 -0.025 -0.008 -87.9 64.2 -136.9 1.4
C4 0.484 -0.402 0.461 0.092 -0.104 0.069 -16.4 483.3 -491.8 42.9
C5 -0.654 0.496 -0.349 0.004 -0.047 -0.008 16.7 157.5 40.4 3.8
O6 -1.683 -0.349 -0.962 -0.022 -0.086 -0.052 352.0 474.0 -344.4 15.3
C7 -1.260 1.534 0.672 -0.010 0.043 0.028 -218.9 349.9 487.4 -15.4
N8 -1.661 2.347 1.554 0.008 0.108 0.135 263.9 -522.0 -579.5 66.2
C9 -0.027 1.502 -1.440 0.037 0.122 0.037 198.1 -510.6 52.6 26.5
C10 0.567 0.606 -2.552 0.046 0.042 0.052 -4.2 -60.6 -109.3 4.2
F11 1.854 0.023 -2.232 0.112 0.015 -0.011 -184.6 49.2 2.9 10.0
H12 1.695 -1.959 2.104 0.013 -0.011 -0.053 -180.7 84.8 165.5 6.0
H13 0.851 -0.683 3.138 -0.155 0.020 -0.055 100.5 199.6 140.9 9.7
H14 0.292 -2.243 3.242 0.002 0.088 0.031 -189.1 -291.6 211.1 9.7
H15 1.210 0.410 0.872 0.027 0.069 0.085 -76.2 -192.5 -75.9 10.9
H16 0.819 -1.052 -0.392 -0.043 -0.078 -0.067 48.7 52.5 109.8 6.8
H17 -1.915 -0.807 -0.250 0.059 0.035 -0.051 -213.4 -358.7 458.5 24.3
H18 0.829 2.048 -1.053 0.137 -0.011 0.029 -64.7 65.8 26.1 4.4
H19 -0.848 1.931 -1.886 0.026 -0.054 0.001 -148.6 184.4 -70.0 6.9
H20 -0.167 -0.143 -2.969 -0.027 0.109 -0.082 86.5 -0.7 131.1 6.6
H21 0.736 1.139 -3.470 0.019 -0.058 -0.004 49.7 91.3 -9.8 2.2

Sum of the work: 296.0 kJ/mol. Energy above the relaxed shape: 305.6 kJ/mol